**Reaction thermochemistry, calculated (isolated molecules, 298.15 K, from a machine-learned potential, ±3 kJ/mol)**

| reaction | type | ΔH (kJ/mol) | Gibbs energy of reaction (kJ/mol) | log10 K |
| --- | --- | --- | --- | --- |
| CC(=O)Nc1cnc(N(C)C)nc1 + O[N+](=O)[O-] (nitric acid) → CC(=O)Nc1cnc(N(C)C)nc1[N+](=O)[O-] + O (water) | nitration of the aromatic ring with nitric acid | -124.2 | -117.7 | 20.6 |
| CC(=O)Nc1cnc(N(C)C)nc1 + ClCl (chlorine) → CN(C)c1ncc(NC(=O)CCl)cn1 + Cl (hydrogen chloride) | chlorination of a saturated carbon | -113.2 | -107.8 | 18.9 |
| CC(=O)Nc1cnc(N(C)C)nc1 + C (methane) → CC (ethane) + CN(C)c1ncc(NC=O)cn1 | exchange of groups with methane | 36.3 | 35.5 | -6.2 |
| CC(=O)Nc1cnc(N(C)C)nc1 + ClCl (chlorine) → CC(=O)Nc1cnc(N(C)CCl)nc1 + Cl (hydrogen chloride) | chlorination of a saturated carbon | -136.0 | -130.4 | 22.8 |